**Electron affinities of radicals, calculated (gas phase, 298.15 K, ±0.4 kcal/mol)**

{"radical": "[C]#C[N+](=O)[O-]", "anion": "[C-]#C[N+](=O)[O-]", "electron_affinity_kcal_per_mol": 102.6}
{"radical": "[C]#C[SiH3]", "anion": "[C-]#C[SiH3]", "electron_affinity_kcal_per_mol": 78.2}
{"radical": "[C]#C[Si](C)(C)C", "anion": "[C-]#C[Si](C)(C)C", "electron_affinity_kcal_per_mol": 73.5}
{"radical": "[C]#Cc1ccc(N)cc1", "anion": "[C-]#Cc1ccc(N)cc1", "electron_affinity_kcal_per_mol": 65.4}
{"radical": "C#Cc1ccc([NH])cc1", "anion": "C#Cc1ccc([NH-])cc1", "electron_affinity_kcal_per_mol": 45.9}